**Bond lengths and angles (computed, isolated molecules, atoms numbered as in the SMILES, hydrogens last)**

N#CCC[P@@H]c1ccco1

| bond | length (Å) |
| --- | --- |
| N1#C2 | 1.156 |
| C2-C3 | 1.463 |
| C3-C4 | 1.530 |
| C4-P5 | 1.853 |
| P5-C6 | 1.801 |
| C6:C7 | 1.362 |
| C7:C8 | 1.429 |
| C8:C9 | 1.355 |
| C9:O10 | 1.357 |
| O10:C6 | 1.373 |

| angle | value (degrees) |
| --- | --- |
| N1-C2-C3 | 178.5 |
| C2-C3-C4 | 111.5 |
| C3-C4-P5 | 110.3 |
| C4-P5-C6 | 99.2 |
| P5-C6-C7 | 130.2 |
| P5-C6-O10 | 120.4 |
| C7-C6-O10 | 109.4 |
| C6-C7-C8 | 106.9 |
| C7-C8-C9 | 105.8 |
| C8-C9-O10 | 111.0 |
| C9-O10-C6 | 107.0 |

CSc1c[nH]c2cc(C(=O)O)ccc12

| bond | length (Å) |
| --- | --- |
| C1-S2 | 1.809 |
| S2-C3 | 1.746 |
| C3:C4 | 1.372 |
| C4:N5 | 1.370 |
| N5:C6 | 1.377 |
| C6:C7 | 1.388 |
| C7:C8 | 1.388 |
| C8-C9 | 1.480 |
| C9=O10 | 1.207 |
| C9-O11 | 1.350 |
| C8:C12 | 1.410 |
| C12:C13 | 1.381 |
| C13:C14 | 1.400 |
| C14:C3 | 1.435 |
| C14:C6 | 1.412 |

| angle | value (degrees) |
| --- | --- |
| C1-S2-C3 | 100.1 |
| S2-C3-C4 | 126.0 |
| S2-C3-C14 | 127.4 |
| C4-C3-C14 | 106.6 |
| C3-C4-N5 | 109.8 |
| C4-N5-C6 | 109.2 |
| N5-C6-C7 | 130.3 |
| N5-C6-C14 | 107.5 |
| C7-C6-C14 | 122.3 |
| C6-C7-C8 | 117.2 |
| C7-C8-C9 | 116.9 |
| C7-C8-C12 | 121.5 |
| C9-C8-C12 | 121.6 |
| C8-C9-O10 | 124.9 |

FC(F)[C@H]1CCCC[C@H]1C(F)F

| bond | length (Å) |
| --- | --- |
| F1-C2 | 1.359 |
| C2-F3 | 1.364 |
| C2-C4 | 1.512 |
| C4-C5 | 1.529 |
| C5-C6 | 1.526 |
| C6-C7 | 1.525 |
| C7-C8 | 1.527 |
| C8-C9 | 1.534 |
| C9-C10 | 1.513 |
| C10-F11 | 1.364 |
| C10-F12 | 1.360 |
| C9-C4 | 1.537 |

| angle | value (degrees) |
| --- | --- |
| F1-C2-F3 | 106.6 |
| F1-C2-C4 | 110.1 |
| F3-C2-C4 | 108.9 |
| C2-C4-C5 | 111.5 |
| C2-C4-C9 | 114.4 |
| C5-C4-C9 | 112.0 |
| C4-C5-C6 | 110.5 |
| C5-C6-C7 | 111.7 |
| C6-C7-C8 | 111.3 |
| C7-C8-C9 | 112.4 |
| C8-C9-C10 | 110.2 |
| C8-C9-C4 | 108.6 |
| C10-C9-C4 | 113.8 |
| C9-C10-F11 | 110.6 |

O=C(Nc1ccc(CCO)[nH]1)c1noc2c([N+](=O)[O-])nccc12

| bond | length (Å) |
| --- | --- |
| O1=C2 | 1.225 |
| C2-N3 | 1.345 |
| N3-C4 | 1.396 |
| C4:C5 | 1.373 |
| C5:C6 | 1.422 |
| C6:C7 | 1.375 |
| C7-C8 | 1.491 |
| C8-C9 | 1.517 |
| C9-O10 | 1.426 |
| C7:N11 | 1.373 |
| C2-C12 | 1.488 |
| C12:N13 | 1.302 |
| N13:O14 | 1.392 |
| O14:C15 | 1.349 |
| C15:C16 | 1.397 |
| C16-N17 | 1.477 |
| N17=O18 | 1.224 |
| N17-O19 | 1.212 |
| C16:N20 | 1.305 |
| N20:C21 | 1.345 |
| C21:C22 | 1.384 |
| C22:C23 | 1.393 |
| N11:C4 | 1.361 |
| C23:C12 | 1.432 |
| C23:C15 | 1.390 |

| angle | value (degrees) |
| --- | --- |
| O1-C2-N3 | 125.8 |
| O1-C2-C12 | 119.8 |
| N3-C2-C12 | 114.4 |
| C2-N3-C4 | 125.8 |
| N3-C4-C5 | 128.5 |
| N3-C4-N11 | 122.2 |
| C5-C4-N11 | 109.3 |
| C4-C5-C6 | 106.0 |
| C5-C6-C7 | 108.0 |
| C6-C7-C8 | 130.9 |
| C6-C7-N11 | 107.6 |
| C8-C7-N11 | 121.5 |
| C7-C8-C9 | 113.5 |
| C8-C9-O10 | 107.3 |

NC[C@@H]1O[C@H]1Cc1ccccc1

| bond | length (Å) |
| --- | --- |
| N1-C2 | 1.456 |
| C2-C3 | 1.503 |
| C3-O4 | 1.436 |
| O4-C5 | 1.438 |
| C5-C6 | 1.506 |
| C6-C7 | 1.505 |
| C7:C8 | 1.394 |
| C8:C9 | 1.391 |
| C9:C10 | 1.390 |
| C10:C11 | 1.391 |
| C11:C12 | 1.390 |
| C5-C3 | 1.457 |
| C12:C7 | 1.395 |

| angle | value (degrees) |
| --- | --- |
| N1-C2-C3 | 110.6 |
| C2-C3-O4 | 115.6 |
| C2-C3-C5 | 123.0 |
| O4-C3-C5 | 59.6 |
| C3-O4-C5 | 60.9 |
| O4-C5-C6 | 116.1 |
| O4-C5-C3 | 59.5 |
| C6-C5-C3 | 121.2 |
| C5-C6-C7 | 110.6 |
| C6-C7-C8 | 120.7 |
| C6-C7-C12 | 120.6 |
| C8-C7-C12 | 118.6 |
| C7-C8-C9 | 120.8 |
| C8-C9-C10 | 120.1 |

N[C@@](O)(CCC(=O)O)c1ccc(F)cc1

| bond | length (Å) |
| --- | --- |
| N1-C2 | 1.448 |
| C2-O3 | 1.421 |
| C2-C4 | 1.536 |
| C4-C5 | 1.520 |
| C5-C6 | 1.502 |
| C6=O7 | 1.209 |
| C6-O8 | 1.342 |
| C2-C9 | 1.520 |
| C9:C10 | 1.392 |
| C10:C11 | 1.393 |
| C11:C12 | 1.380 |
| C12-F13 | 1.344 |
| C12:C14 | 1.384 |
| C14:C15 | 1.389 |
| C15:C9 | 1.396 |

| angle | value (degrees) |
| --- | --- |
| N1-C2-O3 | 113.3 |
| N1-C2-C4 | 106.9 |
| N1-C2-C9 | 108.6 |
| O3-C2-C4 | 110.5 |
| O3-C2-C9 | 106.9 |
| C4-C2-C9 | 110.7 |
| C2-C4-C5 | 114.3 |
| C4-C5-C6 | 113.6 |
| C5-C6-O7 | 126.2 |
| C5-C6-O8 | 111.8 |
| O7-C6-O8 | 122.1 |
| C2-C9-C10 | 121.4 |
| C2-C9-C15 | 119.5 |
| C10-C9-C15 | 119.0 |